# Computed electron affinities of radicals (isolated molecules, 298.15 K, ±0.02 eV)

radical: anion, electron affinity (eV)
[CH2]S(=O)(=O)C1CCN(C2CC2)C1: [CH2-]S(=O)(=O)C1CCN(C2CC2)C1, 2.299
CS(=O)(=O)[C]1CCN(C2CC2)C1: CS(=O)(=O)[C-]1CCN(C2CC2)C1, 1.875